Electron affinities of radicals, calculated (isolated molecules, 298.15 K, ±0.019 eV):

radical	anion	electron affinity (eV)
CC(C[NH])CC#N	CC(C[NH-])CC#N	1.298
CC([CH]C#N)CN	CC([CH-]C#N)CN	1.569